Reaction enthalpies from bond strengths, calculated (isolated molecules, 298.15 K, bond dissociation enthalpies in kJ/mol, ±2 kJ/mol):

Cn1cnc(C(N)=O)n1 + N (ammonia) → CN (methylamine) + NC(=O)c1nc[nH]n1: ΔH 42.0 kJ/mol
  broken: C-N in Cn1cnc(C(N)=O)n1 406.1, N-H in N (ammonia) 448.6
  formed: C-N in CN (methylamine) 352.4, N-H in NC(=O)c1nc[nH]n1 460.3